Calculated reaction energies (isolated molecules, 298.15 K, ±0.02 eV)

reaction: type, heat of reaction (eV)
O=CC([SiH3])CBr + OO → O=C(O)C([SiH3])CBr + O: oxidation of the C(=O)-H group with hydrogen peroxide, -3.808
O=CCC(C=O)CCl + OO → O=CC(CCl)CC(=O)O + O: oxidation of the C(=O)-H group with hydrogen peroxide, -3.835
O=CCC(O)C=O + C → C=O + CCC(O)C=O: exchange of groups with methane, 0.432
O=CCCB(O)O + NO → ON=CCCB(O)O + O: oxime formation, -0.405